Calculated bonds broken and formed (isolated molecules, 298.15 K, bond dissociation enthalpies in kcal/mol, machine-learned potential, ±0.5 kcal/mol)

CC(=O)OC1CCC(N(C)C)C1 + F (hydrogen fluoride) → CC(=O)OC1CCC(F)C1 + CNC (dimethylamine): ΔH 6.5 kcal/mol
  broken: C-N in CC(=O)OC1CCC(N(C)C)C1 76.9, F-H in F (hydrogen fluoride) 136.3
  formed: C-F in CC(=O)OC1CCC(F)C1 112.9, N-H in CNC (dimethylamine) 93.8

CC(C)(C)C1CCC(O)C1 + CCl (chloromethane) → CC(C)(C)C (neopentane) + OC1CCC(Cl)C1: ΔH -5.0 kcal/mol
  broken: C-C in CC(C)(C)C1CCC(O)C1 82.5, C-Cl in CCl (chloromethane) 83.6
  formed: C-C in CC(C)(C)C (neopentane) 87.6, C-Cl in OC1CCC(Cl)C1 83.5

CC(C)(C)C1CCC(c2ccncc2)C1 + ClCl (chlorine) → Cl (hydrogen chloride) + CC(C)(C)C1CCC(c2ccncc2Cl)C1: ΔH -29.0 kcal/mol
  broken: H-C in CC(C)(C)C1CCC(c2ccncc2)C1 112.9, Cl-Cl in ClCl (chlorine) 57.8
  formed: H-Cl in Cl (hydrogen chloride) 103.0, C-Cl in CC(C)(C)C1CCC(c2ccncc2Cl)C1 96.7

CC(C)(C)C1CCCC1 (tert-butylcyclopentane) + OO (hydrogen peroxide) → O (water) + CC(C)(C)C1(O)CCCC1: ΔH -66.6 kcal/mol
  broken: H-C in CC(C)(C)C1CCCC1 (tert-butylcyclopentane) 94.2, O-O in OO (hydrogen peroxide) 50.1
  formed: H-O in O (water) 118.6, C-O in CC(C)(C)C1(O)CCCC1 92.3

CC(C)C1CCC(Br)C1 + OO (hydrogen peroxide) → CO (methanol) + CC(O)C1CCC(Br)C1: ΔH -49.2 kcal/mol
  broken: C-C in CC(C)C1CCC(Br)C1 88.5, O-O in OO (hydrogen peroxide) 50.1
  formed: C-O in CO (methanol) 91.8, C-O in CC(O)C1CCC(Br)C1 96.0